# Effects of one substituent, computed (gas phase, 298.15 K, from a machine-learned potential, ±0.02 eV)

## Bond dissociation enthalpy

substituent	molecule	product	bond dissociation enthalpy (eV)
cyclopropyl	CC(=O)OC(CCCO)C1CC1	[CH2]C(=O)OC(CCCO)C1CC1 + [H]	4.242
carbamoyl	CC(=O)OC(CCCO)C(N)=O	[CH2]C(=O)OC(CCCO)C(N)=O + [H]	4.265
dimethylphosphino	CC(=O)OC(CCCO)P(C)C	[CH2]C(=O)OC(CCCO)P(C)C + [H]	4.271
hydroxy	CC(=O)OC(O)CCCO	[CH2]C(=O)OC(O)CCCO + [H]	4.276
H	CC(=O)OCCCCO	[CH2]C(=O)OCCCCO + [H]	4.277
carboxy	CC(=O)OC(CCCO)C(=O)O	[CH2]C(=O)OC(CCCO)C(=O)O + [H]	4.280
nitro	CC(=O)OC(CCCO)[N+](=O)[O-]	[CH2]C(=O)OC(CCCO)[N+](=O)[O-] + [H]	4.313

substituent	molecule	product	bond dissociation enthalpy (eV)
carbamoyl	NC(=O)CC(=O)Nc1cccc(C=O)c1	NC(=O)CC(=O)Nc1c[c]cc(C=O)c1 + [H]	4.894
dimethylamino	CN(C)CC(=O)Nc1cccc(C=O)c1	CN(C)CC(=O)Nc1c[c]cc(C=O)c1 + [H]	4.896
amino	NCC(=O)Nc1cccc(C=O)c1	NCC(=O)Nc1c[c]cc(C=O)c1 + [H]	4.896
acetyl	CC(=O)CC(=O)Nc1cccc(C=O)c1	CC(=O)CC(=O)Nc1c[c]cc(C=O)c1 + [H]	4.897
phenyl	O=Cc1cccc(NC(=O)Cc2ccccc2)c1	O=Cc1c[c]cc(NC(=O)Cc2ccccc2)c1 + [H]	4.898
carboxy	O=Cc1cccc(NC(=O)CC(=O)O)c1	O=Cc1c[c]cc(NC(=O)CC(=O)O)c1 + [H]	4.898
acetoxy	CC(=O)OCC(=O)Nc1cccc(C=O)c1	CC(=O)OCC(=O)Nc1c[c]cc(C=O)c1 + [H]	4.898
hydroxy	O=Cc1cccc(NC(=O)CO)c1	O=Cc1c[c]cc(NC(=O)CO)c1 + [H]	4.899
H	CC(=O)Nc1cccc(C=O)c1	CC(=O)Nc1c[c]cc(C=O)c1 + [H]	4.900
ethynyl	C#CCC(=O)Nc1cccc(C=O)c1	C#CCC(=O)Nc1c[c]cc(C=O)c1 + [H]	4.901
hydroxymethyl	O=Cc1cccc(NC(=O)CCO)c1	O=Cc1c[c]cc(NC(=O)CCO)c1 + [H]	4.904
trifluoromethyl	O=Cc1cccc(NC(=O)CC(F)(F)F)c1	O=Cc1c[c]cc(NC(=O)CC(F)(F)F)c1 + [H]	4.906

## Deprotonation enthalpy

substituent	molecule	product	deprotonation enthalpy (eV)
nitro	N#CCOC(=O)NC[N+](=O)[O-]	N#CCOC(=O)[N-]C[N+](=O)[O-]	14.440
methylsulfonyl	CS(=O)(=O)CNC(=O)OCC#N	CS(=O)(=O)C[N-]C(=O)OCC#N	14.445
cyano	N#CCNC(=O)OCC#N	N#CC[N-]C(=O)OCC#N	14.476
carbamoyl	N#CCOC(=O)NCC(N)=O	N#CCOC(=O)[N-]CC(N)=O	14.682
hydroxymethyl	N#CCOC(=O)NCCO	N#CCOC(=O)[N-]CCO	14.800
fluoro	N#CCOC(=O)NCF	N#CCOC(=O)[N-]CF	14.822
ethynyl	C#CCNC(=O)OCC#N	C#CC[N-]C(=O)OCC#N	14.899
phenyl	N#CCOC(=O)NCc1ccccc1	N#CCOC(=O)[N-]Cc1ccccc1	14.935
methoxycarbonyl	COC(=O)CNC(=O)OCC#N	COC(=O)C[N-]C(=O)OCC#N	14.979
amino	N#CCOC(=O)NCN	N#CCOC(=O)[N-]CN	15.028
methyl	CCNC(=O)OCC#N	CC[N-]C(=O)OCC#N	15.148
H	CNC(=O)OCC#N	C[N-]C(=O)OCC#N	15.169